Effects of one substituent, calculated (isolated molecules, 298.15 K, machine-learned potential, ±0.5 kcal/mol)

**Bond dissociation enthalpy**

| substituent | molecule | product | bond dissociation enthalpy (kcal/mol) |
| --- | --- | --- | --- |
| mercapto | CC(CCS)P(=O)(O)O | [CH3] + O=P(O)(O)[CH]CCS | 85.7 |
| H | CCC(C)P(=O)(O)O | CC[CH]P(=O)(O)O + [CH3] | 87.6 |
| tert-butyl | CC(CCC(C)(C)C)P(=O)(O)O | [CH3] + CC(C)(C)CC[CH]P(=O)(O)O | 87.8 |
| dimethylamino | CC(CCN(C)C)P(=O)(O)O | [CH3] + CN(C)CC[CH]P(=O)(O)O | 88.1 |
| ethynyl | C#CCCC(C)P(=O)(O)O | C#CCC[CH]P(=O)(O)O + [CH3] | 88.2 |
| chloro | CC(CCCl)P(=O)(O)O | [CH3] + O=P(O)(O)[CH]CCCl | 88.7 |
| cyano | CC(CCC#N)P(=O)(O)O | [CH3] + N#CCC[CH]P(=O)(O)O | 88.8 |

| substituent | molecule | product | bond dissociation enthalpy (kcal/mol) |
| --- | --- | --- | --- |
| vinyl | C=CCCc1cccc(SC)c1 | C=C[CH]Cc1cccc(SC)c1 + [H] | 86.7 |
| phenyl | CSc1cccc(CCc2ccccc2)c1 | CSc1cccc(C[CH]c2ccccc2)c1 + [H] | 89.6 |
| formyl | CSc1cccc(CCC=O)c1 | CSc1cccc(C[CH]C=O)c1 + [H] | 90.3 |
| methylthio | CSCCc1cccc(SC)c1 | CS[CH]Cc1cccc(SC)c1 + [H] | 93.2 |
| carboxy | CSc1cccc(CCC(=O)O)c1 | CSc1cccc(C[CH]C(=O)O)c1 + [H] | 94.0 |
| hydroxy | CSc1cccc(CCO)c1 | CSc1cccc(C[CH]O)c1 + [H] | 95.6 |
| nitro | CSc1cccc(CC[N+](=O)[O-])c1 | CSc1cccc(C[CH][N+](=O)[O-])c1 + [H] | 96.9 |
| ethyl | CCCCc1cccc(SC)c1 | CC[CH]Cc1cccc(SC)c1 + [H] | 98.5 |
| fluoro | CSc1cccc(CCF)c1 | CSc1cccc(C[CH]F)c1 + [H] | 99.8 |
| hydroxymethyl | CSc1cccc(CCCO)c1 | CSc1cccc(C[CH]CO)c1 + [H] | 99.9 |
| H | CCc1cccc(SC)c1 | [CH2]Cc1cccc(SC)c1 + [H] | 101.7 |
| trifluoromethyl | CSc1cccc(CCC(F)(F)F)c1 | CSc1cccc(C[CH]C(F)(F)F)c1 + [H] | 102.4 |

**Deprotonation enthalpy**

| substituent | molecule | product | deprotonation enthalpy (kcal/mol) |
| --- | --- | --- | --- |
| nitro | O=[N+]([O-])C1COOC1 | O=[N+]([O-])[C-]1COOC1 | 345.7 |
| formyl | O=CC1COOC1 | O=C[C-]1COOC1 | 354.5 |
| methylsulfonyl | CS(=O)(=O)C1COOC1 | CS(=O)(=O)[C-]1COOC1 | 354.9 |
| acetyl | CC(=O)C1COOC1 | CC(=O)[C-]1COOC1 | 357.9 |
| carboxy | O=C(O)C1COOC1 | O=C(O)[C-]1COOC1 | 358.9 |
| cyano | N#CC1COOC1 | N#C[C-]1COOC1 | 360.3 |
| methoxycarbonyl | COC(=O)C1COOC1 | COC(=O)[C-]1COOC1 | 361.9 |
| carbamoyl | NC(=O)C1COOC1 | NC(=O)[C-]1COOC1 | 365.8 |
| methylsulfinyl | CS(=O)C1COOC1 | CS(=O)[C-]1COOC1 | 365.8 |